## Conformers (computed, isolated molecules, atoms numbered as in the SMILES, hydrogens last, ±0.004 eV)

### O=C(O)c1nc2ccc(-c3ccccc3)cc2[nH]1

| conformer | shape | ΔE (eV) |
| --- | --- | --- |
| 1 | O1-C2-O3-H19 -180°; O1-C2-C4-N5 180°; C8-C9-C10-C11 -40°; hydrogen bond O3-H···N5 2.15 Å | 0.000 |
| 2 | O1-C2-O3-H19 0°; O1-C2-C4-N5 -180°; C8-C9-C10-C11 -141° | 0.115 |

### CC(=O)CCOCCCl

| conformer | shape | ΔE (eV) |
| --- | --- | --- |
| 1 | C1-C2-C4-C5 156°; C2-C4-C5-O6 -71°; C4-C5-O6-C7 157°; C5-O6-C7-C8 -86°; O6-C7-C8-Cl9 179° | 0.000 |
| 2 | C1-C2-C4-C5 179°; C2-C4-C5-O6 -180°; C4-C5-O6-C7 -180°; C5-O6-C7-C8 -180°; O6-C7-C8-Cl9 -179° | 0.008 |
| 3 | C1-C2-C4-C5 -179°; C2-C4-C5-O6 -180°; C4-C5-O6-C7 -180°; C5-O6-C7-C8 177°; O6-C7-C8-Cl9 -69° | 0.024 |
| 4 | C1-C2-C4-C5 -42°; C2-C4-C5-O6 -58°; C4-C5-O6-C7 179°; C5-O6-C7-C8 179°; O6-C7-C8-Cl9 180° | 0.040 |
| 5 | C1-C2-C4-C5 179°; C2-C4-C5-O6 179°; C4-C5-O6-C7 177°; C5-O6-C7-C8 81°; O6-C7-C8-Cl9 177° | 0.048 |

### CC#CC(=O)CC(=O)Cl

| conformer | shape | ΔE (eV) |
| --- | --- | --- |
| 1 | C3-C4-C6-C7 45°; C4-C6-C7-O8 -117° | 0.000 |
| 2 | C3-C4-C6-C7 174°; C4-C6-C7-O8 102° | 0.014 |
| 3 | C3-C4-C6-C7 -69°; C4-C6-C7-O8 -3° | 0.014 |

### O/N=C(/S)COc1ccccc1

| conformer | shape | ΔE (eV) |
| --- | --- | --- |
| 1 | H13-O1-N2-C3 178°; N2-C3-S4-H14 164°; N2-C3-C5-O6 -145°; C3-C5-O6-C7 72°; C5-O6-C7-C8 0° | 0.000 |
| 2 | H13-O1-N2-C3 -179°; N2-C3-S4-H14 3°; N2-C3-C5-O6 155°; C3-C5-O6-C7 -76°; C5-O6-C7-C8 -179° | 0.006 |
| 3 | H13-O1-N2-C3 179°; N2-C3-S4-H14 0°; N2-C3-C5-O6 -179°; C3-C5-O6-C7 178°; C5-O6-C7-C8 2° | 0.015 |

### O/N=C(\S)COc1ccccc1

| conformer | shape | ΔE (eV) |
| --- | --- | --- |
| 1 | H13-O1-N2-C3 179°; N2-C3-S4-H14 -174°; N2-C3-C5-O6 140°; C3-C5-O6-C7 -73°; C5-O6-C7-C8 -179° | 0.000 |
| 2 | H13-O1-N2-C3 180°; N2-C3-S4-H14 4°; N2-C3-C5-O6 139°; C3-C5-O6-C7 -72°; C5-O6-C7-C8 -2° | 0.016 |
| 3 | H13-O1-N2-C3 -178°; N2-C3-S4-H14 172°; N2-C3-C5-O6 -133°; C3-C5-O6-C7 -176°; C5-O6-C7-C8 -3° | 0.044 |
| 4 | H13-O1-N2-C3 -179°; N2-C3-S4-H14 -6°; N2-C3-C5-O6 -130°; C3-C5-O6-C7 -178°; C5-O6-C7-C8 177° | 0.051 |

### ONc1cc(O)c(F)c(S)c1NO

| conformer | shape | ΔE (eV) |
| --- | --- | --- |
| 1 | H14-O1-N2-C3 121°; O1-N2-C3-C4 -13°; C4-C5-O6-H17 179°; C7-C9-S10-H18 5°; C9-C11-N12-O13 119°; hydrogen bond N2-H···O13 2.16 Å | 0.000 |
| 2 | H14-O1-N2-C3 124°; O1-N2-C3-C4 -32°; C4-C5-O6-H17 -180°; C7-C9-S10-H18 -142°; C9-C11-N12-O13 -75° | 0.026 |
| 3 | H14-O1-N2-C3 -120°; O1-N2-C3-C4 16°; C4-C5-O6-H17 180°; C7-C9-S10-H18 -49°; C9-C11-N12-O13 -125°; hydrogen bond N2-H···O13 2.10 Å | 0.105 |
| 4 | H14-O1-N2-C3 -74°; O1-N2-C3-C4 -115°; C4-C5-O6-H17 180°; C7-C9-S10-H18 35°; C9-C11-N12-O13 -100° | 0.141 |